Deprotonation enthalpies (calculated, gas phase, 298.15 K, machine-learned potential, ±2 kJ/mol)

COC(=O)C1CCCCC1C(=O)O

ion formed: atom | deprotonation enthalpy (kJ/mol)
COC(=O)C1CCCCC1C(=O)[O-]: O | 1421
COC(=O)[C-]1CCCCC1C(=O)O: C | 1486
COC(=O)C1CCCC[C-]1C(=O)O: C | 1525

COC(=O)C1CCCCC1C(C)(C)C

COC(=O)[C-]1CCCCC1C(C)(C)C: C | 1549

COC(=O)C1CCCCC1C(C)C

COC(=O)[C-]1CCCCC1C(C)C: C | 1550

COC(=O)C1CCCCC1C=O

COC(=O)C1CCCC[C-]1C=O: C | 1500
COC(=O)[C-]1CCCCC1C=O: C | 1526